# Proton affinity by substituent, calculated (gas phase, 298.15 K, from a machine-learned potential, ±2 kJ/mol)

substituent	molecule	product	proton affinity (kJ/mol)
nitro	NC(S)C(=O)NC[N+](=O)[O-]	NC(S)C(=[OH+])NC[N+](=O)[O-]	860
cyano	N#CCNC(=O)C(N)S	N#CCNC(=[OH+])C(N)S	867
fluoro	NC(S)C(=O)NCF	NC(S)C(=[OH+])NCF	876
trifluoromethyl	NC(S)C(=O)NCC(F)(F)F	NC(S)C(=[OH+])NCC(F)(F)F	880
chloro	NC(S)C(=O)NCCl	NC(S)C(=[OH+])NCCl	880
bromo	NC(S)C(=O)NCBr	NC(S)C(=[OH+])NCBr	881
methylsulfonyl	CS(=O)(=O)CNC(=O)C(N)S	CS(=O)(=O)CNC(=[OH+])C(N)S	886
hydroxy	NC(S)C(=O)NCO	NC(S)C(=[OH+])NCO	888
mercapto	NC(S)C(=O)NCS	NC(S)C(=[OH+])NCS	893
methoxy	COCNC(=O)C(N)S	COCNC(=[OH+])C(N)S	899
ethynyl	C#CCNC(=O)C(N)S	C#CCNC(=[OH+])C(N)S	901
methylthio	CSCNC(=O)C(N)S	CSCNC(=[OH+])C(N)S	904
formyl	NC(S)C(=O)NCC=O	NC(S)C(=[OH+])NCC=O	904
carboxy	NC(S)C(=O)NCC(=O)O	NC(S)C(=[OH+])NCC(=O)O	907
amino	NCNC(=O)C(N)S	NCNC(=[OH+])C(N)S	908
acetoxy	CC(=O)OCNC(=O)C(N)S	CC(=O)OCNC(=[OH+])C(N)S	909
H	CNC(=O)C(N)S	CNC(=[OH+])C(N)S	911
acetyl	CC(=O)CNC(=O)C(N)S	CC(=O)CNC(=[OH+])C(N)S	914
vinyl	C=CCNC(=O)C(N)S	C=CCNC(=[OH+])C(N)S	915
methoxycarbonyl	COC(=O)CNC(=O)C(N)S	COC(=O)CNC(=[OH+])C(N)S	915
2-thienyl	NC(S)C(=O)NCc1cccs1	NC(S)C(=[OH+])NCc1cccs1	916
methyl	CCNC(=O)C(N)S	CCNC(=[OH+])C(N)S	917
phenyl	NC(S)C(=O)NCc1ccccc1	NC(S)C(=[OH+])NCc1ccccc1	920
ethyl	CCCNC(=O)C(N)S	CCCNC(=[OH+])C(N)S	920
carbamoyl	NC(=O)CNC(=O)C(N)S	NC(=O)CNC(=[OH+])C(N)S	921
isopropyl	CC(C)CNC(=O)C(N)S	CC(C)CNC(=[OH+])C(N)S	921
cyclopropyl	NC(S)C(=O)NCC1CC1	NC(S)C(=[OH+])NCC1CC1	923
tert-butyl	CC(C)(C)CNC(=O)C(N)S	CC(C)(C)CNC(=[OH+])C(N)S	924
benzyl	NC(S)C(=O)NCCc1ccccc1	NC(S)C(=[OH+])NCCc1ccccc1	925
hydroxymethyl	NC(S)C(=O)NCCO	NC(S)C(=[OH+])NCCO	925
acetamido	CC(=O)NCNC(=O)C(N)S	CC(=O)NCNC(=[OH+])C(N)S	939

substituent	molecule	product	proton affinity (kJ/mol)
cyano	CC(C)(C)c1cc(C#N)n[nH]1	CC(C)(C)c1cc(C#N)[nH+][nH]1	867
methylsulfonyl	CC(C)(C)c1cc(S(C)(=O)=O)n[nH]1	CC(C)(C)c1cc(S(C)(=O)=O)[nH+][nH]1	894
carboxy	CC(C)(C)c1cc(C(=O)O)n[nH]1	CC(C)(C)c1cc(C(=O)O)[nH+][nH]1	909
bromo	CC(C)(C)c1cc(Br)n[nH]1	CC(C)(C)c1cc(Br)[nH+][nH]1	909
4-pyridyl	CC(C)(C)c1cc(-c2ccncc2)n[nH]1	CC(C)(C)c1cc(-c2ccncc2)[nH+][nH]1	919
mercapto	CC(C)(C)c1cc(S)n[nH]1	CC(C)(C)c1cc(S)[nH+][nH]1	924
hydroxy	CC(C)(C)c1cc(O)n[nH]1	CC(C)(C)c1cc(O)[nH+][nH]1	926
methoxycarbonyl	COC(=O)c1cc(C(C)(C)C)[nH]n1	COC(=O)c1cc(C(C)(C)C)[nH][nH+]1	927
H	CC(C)(C)c1ccn[nH]1	CC(C)(C)c1cc[nH+][nH]1	928
phenyl	CC(C)(C)c1cc(-c2ccccc2)n[nH]1	CC(C)(C)c1cc(-c2ccccc2)[nH+][nH]1	945
acetoxy	CC(=O)Oc1cc(C(C)(C)C)[nH]n1	CC(=O)Oc1cc(C(C)(C)C)[nH][nH+]1	945
amino	CC(C)(C)c1cc(N)n[nH]1	CC(C)(C)c1cc(N)[nH+][nH]1	953
acetamido	CC(=O)Nc1cc(C(C)(C)C)[nH]n1	CC(=O)Nc1cc(C(C)(C)C)[nH][nH+]1	962